## Enthalpies of isomers (computed, gas phase, 298.15 K)

### C15H22FN3O3S (±1.4 kJ/mol)

isomer,relative enthalpy (kJ/mol)
CN1[C@@H](F)CCC[C@H]1O[C@H]1CCC[C@@]1(N)OC(=O)c1ccns1,12
CN1[C@@H](F)CCC[C@H]1O[C@H]1CCC[C@]1(N)OC(=O)c1ccns1,11
CN1[C@@H](F)CCC[C@H]1O[C@@H]1CCC[C@]1(N)OC(=O)c1ccns1,5
CN1[C@@H](F)CCC[C@H]1O[C@@H]1CCC[C@@]1(N)OC(=O)c1ccns1,0

### C9H18NO2P (±1 kJ/mol)

isomer,relative enthalpy (kJ/mol)
CO/C(CP(C)C)=N\CCC(C)=O,17
CO/C(CP(C)C)=N/CCC(C)=O,0

### C11H10F3NO3 (±1.2 kJ/mol)

isomer,relative enthalpy (kJ/mol)
O=C(CCO)O/N=C\c1ccc(C(F)(F)F)cc1,11
O=C(CCO)O/N=C/c1ccc(C(F)(F)F)cc1,0

### C8H14O2 (±1.9 kJ/mol)

isomer,relative enthalpy (kJ/mol)
CC(C)[C@@H](O)/C=C/[C@H]1CO1,246
CC(C)C1(C(=O)O)CCC1,75
CC[C@@H]1CC[C@@H](C(=O)O)C1,0

### C9H13NO4 (±1 kJ/mol)

isomer,relative enthalpy (kJ/mol)
CC(=O)[C@@H]1OC[C@@]2(C=O)NCO[C@]12C,110
CC(=O)[C@@H]1OC[C@]2(C=O)NCO[C@@]12C,106
CC(=O)[C@@H]1OC[C@@]2(C=O)NCO[C@@]12C,4
CC(=O)[C@@H]1OC[C@]2(C=O)NCO[C@]12C,0

### C9H17NO (±2 kJ/mol)

isomer,relative enthalpy (kJ/mol)
CCN1CCO[C@@H](C2CC2)C1,196
C=C[C@@H]1CN(C(C)C)CCO1,173
CC(C)(C)N1CC[C@@H](C=O)C1,100
CC(C)(C)[C@@H]1CCN(C=O)C1,20
CC(=O)N1CC[C@@H](C(C)C)C1,0